# Heats of reaction (computed, isolated molecules, 298.15 K, ±0.03 eV)

reaction	type	ΔH (eV)
COC(=O)CC(=O)NCN + O (water) ⇌ CO (methanol) + NCNC(=O)CC(=O)O	hydrolysis of the C(=O)-O bond	0.231
COC(=O)CC(=O)NCN + ClCl (chlorine) ⇌ COC(=O)CC(=O)NC(N)Cl + Cl (hydrogen chloride)	chlorination of a saturated carbon	-1.355
COC(=O)CC(=O)NCN + C (methane) ⇌ CCC(=O)OC + NCNC=O	exchange of groups with methane	0.381
COC(=O)CC(=O)NCN + O (water) ⇌ COC(=O)CC(=O)O + NCN	hydrolysis of the C(=O)-N bond	0.404
COC(=O)CC(=O)NCN + ClCl (chlorine) ⇌ COC(=O)C(Cl)C(=O)NCN + Cl (hydrogen chloride)	chlorination of a saturated carbon	-0.989